Calculated positions (Å) and forces (kJ/mol/Å, ±0.9), a distorted molecule. Atoms in the order of the SMILES, hydrogens last

## N#C[C@H](Cc1ccc(N)cc1)c1ccc(F)cc1

Energy above the relaxed shape: 52.2 kJ/mol

atom  x (Å)   y (Å)   z (Å)   Fx (kJ/mol/Å)  Fy (kJ/mol/Å)  Fz (kJ/mol/Å)
N1    -2.392  1.108   -3.929  -2.8           2.9            2.4
C2    -1.978  0.749   -2.911  18.6           -18.4          -2.0
C3    -1.427  0.341   -1.614  -154.3         53.9           91.7
C4    -1.054  1.608   -0.799  -1.8           10.8           5.0
C5    -0.631  1.262   0.598   -3.0           1.5            2.3
C6    -1.583  1.034   1.592   1.6            0.6            -2.3
C7    -1.211  0.641   2.870   -2.1           -0.7           0.4
C8    0.137   0.465   3.192   0.3            0.3            -0.4
N9    0.512   0.006   4.455   4.0            0.0            0.2
C10   1.095   0.698   2.204   2.1            0.4            -1.1
C11   0.711   1.089   0.928   0.3            -0.2           0.4
C12   -0.337  -0.607  -1.680  429.9          95.5           -550.7
C13   -0.013  -1.583  -0.835  -90.7          -102.4         204.8
C14   1.106   -2.403  -0.925  65.9           -8.9           -51.5
C15   1.981   -2.210  -1.977  -21.8          -44.9          74.5
F16   3.064   -2.998  -2.072  -0.5           4.6            -4.7
C17   1.778   -1.237  -2.939  -68.4          66.2           -13.9
C18   0.654   -0.426  -2.834  -132.9         -61.2          205.8
H19   -2.217  -0.186  -1.076  -36.8          27.4           7.5
H20   -1.919  2.272   -0.784  0.3            0.0            -0.5
H21   -0.251  2.127   -1.325  0.8            -1.7           -1.2
H22   -2.634  1.168   1.367   0.4            -0.1           0.3
H23   -1.968  0.467   3.625   0.6            0.2            -0.5
H24   -0.139  0.226   5.189   -2.2           0.4            1.1
H25   1.454   0.243   4.719   -1.5           -0.2           -0.7
H26   2.144   0.563   2.435   -0.9           0.3            0.0
H27   1.471   1.252   0.174   -0.6           -0.2           1.1
H28   -0.701  -1.712  -0.011  6.9            -31.8          30.9
H29   1.303   -3.175  -0.197  -3.5           3.2            -1.0
H30   2.482   -1.128  -3.750  0.0            2.0            -2.9
H31   0.474   0.330   -3.586  -7.7           0.7            5.1